Conformers, calculated (isolated molecules, atoms numbered as in the SMILES, hydrogens last, ±0.1 kcal/mol)

**COc1ccc(CC(=O)O/N=C/B(O)O)cc1**

conformer,shape,ΔE (kcal/mol)
1,C1-O2-C3-C4 0°; C5-C6-C7-C8 -111°; C6-C7-C8-O9 -90°; C7-C8-O10-N11 -175°; C8-O10-N11-C12 -179°,0.00
2,C1-O2-C3-C4 0°; C5-C6-C7-C8 -44°; C6-C7-C8-O9 111°; C7-C8-O10-N11 4°; C8-O10-N11-C12 179°,0.36
3,C1-O2-C3-C4 179°; C5-C6-C7-C8 -42°; C6-C7-C8-O9 112°; C7-C8-O10-N11 2°; C8-O10-N11-C12 176°,0.44

**COc1ccc(CC(=O)O/N=C\C(=O)O)cc1**

conformer,shape,ΔE (kcal/mol)
1,C1-O2-C3-C4 -2°; C5-C6-C7-C8 109°; C6-C7-C8-O9 137°; C7-C8-O10-N11 -177°; C8-O10-N11-C12 -170°,0.00
2,C1-O2-C3-C4 -179°; C5-C6-C7-C8 78°; C6-C7-C8-O9 103°; C7-C8-O10-N11 177°; C8-O10-N11-C12 -175°,1.08
3,C1-O2-C3-C4 -180°; C5-C6-C7-C8 -98°; C6-C7-C8-O9 101°; C7-C8-O10-N11 176°; C8-O10-N11-C12 -178°,1.16

**COc1ccc(CC(=O)O/N=C\C(C)C)cc1**

conformer,shape,ΔE (kcal/mol)
1,C1-O2-C3-C4 180°; C5-C6-C7-C8 -57°; C6-C7-C8-O9 106°; C7-C8-O10-N11 -16°; C8-O10-N11-C12 153°,0.00
2,C1-O2-C3-C4 -179°; C5-C6-C7-C8 61°; C6-C7-C8-O9 -102°; C7-C8-O10-N11 11°; C8-O10-N11-C12 -167°,0.05
3,C1-O2-C3-C4 -179°; C5-C6-C7-C8 -55°; C6-C7-C8-O9 105°; C7-C8-O10-N11 -13°; C8-O10-N11-C12 162°,0.05
4,C1-O2-C3-C4 1°; C5-C6-C7-C8 -89°; C6-C7-C8-O9 113°; C7-C8-O10-N11 -179°; C8-O10-N11-C12 -163°,0.24

**COc1ccc(CC(=O)O/N=C/C(F)(F)F)cc1**

conformer,shape,ΔE (kcal/mol)
1,C1-O2-C3-C4 -180°; C5-C6-C7-C8 60°; C6-C7-C8-O9 -104°; C7-C8-O10-N11 6°; C8-O10-N11-C12 -174°,0.00
2,C1-O2-C3-C4 -179°; C5-C6-C7-C8 -60°; C6-C7-C8-O9 103°; C7-C8-O10-N11 -6°; C8-O10-N11-C12 174°,0.00
3,C1-O2-C3-C4 -180°; C5-C6-C7-C8 117°; C6-C7-C8-O9 102°; C7-C8-O10-N11 -6°; C8-O10-N11-C12 175°,0.05
4,C1-O2-C3-C4 -179°; C5-C6-C7-C8 120°; C6-C7-C8-O9 104°; C7-C8-O10-N11 -6°; C8-O10-N11-C12 172°,0.07

**COc1ccc(CC(=O)O/N=C\CC(=O)O)cc1**

conformer,shape,ΔE (kcal/mol)
1,C1-O2-C3-C4 1°; C5-C6-C7-C8 61°; C6-C7-C8-O9 -101°; C7-C8-O10-N11 7°; C8-O10-N11-C12 -172°,0.00
2,C1-O2-C3-C4 -2°; C5-C6-C7-C8 -65°; C6-C7-C8-O9 97°; C7-C8-O10-N11 -4°; C8-O10-N11-C12 177°,0.04
3,C1-O2-C3-C4 178°; C5-C6-C7-C8 107°; C6-C7-C8-O9 116°; C7-C8-O10-N11 179°; C8-O10-N11-C12 -167°,0.43
4,C1-O2-C3-C4 -2°; C5-C6-C7-C8 101°; C6-C7-C8-O9 136°; C7-C8-O10-N11 179°; C8-O10-N11-C12 -160°,0.44
5,C1-O2-C3-C4 -2°; C5-C6-C7-C8 -129°; C6-C7-C8-O9 -105°; C7-C8-O10-N11 19°; C8-O10-N11-C12 -156°,1.28

**COc1ccc(CC(=O)O/N=C\CN)cc1**

conformer,shape,ΔE (kcal/mol)
1,C1-O2-C3-C4 179°; C5-C6-C7-C8 97°; C6-C7-C8-O9 107°; C7-C8-O10-N11 176°; C8-O10-N11-C12 -174°,0.00
2,C1-O2-C3-C4 179°; C5-C6-C7-C8 -111°; C6-C7-C8-O9 -135°; C7-C8-O10-N11 -179°; C8-O10-N11-C12 169°,0.29
3,C1-O2-C3-C4 1°; C5-C6-C7-C8 65°; C6-C7-C8-O9 -98°; C7-C8-O10-N11 4°; C8-O10-N11-C12 -178°,0.35
4,C1-O2-C3-C4 -179°; C5-C6-C7-C8 -73°; C6-C7-C8-O9 145°; C7-C8-O10-N11 -180°; C8-O10-N11-C12 -173°,0.57
5,C1-O2-C3-C4 180°; C5-C6-C7-C8 120°; C6-C7-C8-O9 102°; C7-C8-O10-N11 -7°; C8-O10-N11-C12 171°,0.84